# Computed reaction enthalpies from bond strengths (gas phase, 298.15 K, bond dissociation enthalpies in kJ/mol, from a machine-learned potential, ±2 kJ/mol)

Oc1ccc(Br)[nH]1 + CCl → C + Oc1cc(Cl)c(Br)[nH]1: ΔH -10.5 kJ/mol
  broken: H-C in Oc1ccc(Br)[nH]1 503.8, C-Cl in CCl 349.7
  formed: H-C in C 438.0, C-Cl in Oc1cc(Cl)c(Br)[nH]1 426.0

N#CCC(N)=O + Cl → NC(=O)CCl + C#N: ΔH 54.3 kJ/mol
  broken: C-C in N#CCC(N)=O 487.2, Cl-H in Cl 431.1
  formed: C-Cl in NC(=O)CCl 335.7, C-H in C#N 528.3

COCCC(C)CC(C)=O + Br → COCCC(C)Br + CC(C)=O: ΔH 2.9 kJ/mol
  broken: C-C in COCCC(C)CC(C)=O 344.4, Br-H in Br 364.7
  formed: C-Br in COCCC(C)Br 303.0, C-H in CC(C)=O 403.2